Reaction enthalpies from bond strengths, computed (gas phase, 298.15 K, bond dissociation enthalpies in kJ/mol, ±2 kJ/mol):

CC(=O)CC(C)(C)N + S → CC(=O)CS + CC(C)N: ΔH 35.8 kJ/mol
  broken: C-C in CC(=O)CC(C)(C)N 322.3, S-H in S 380.5
  formed: C-S in CC(=O)CS 285.9, C-H in CC(C)N 381.1

CC(=O)NC(C)(C)C + BrBr → CC(=O)NC(C)(C)CBr + Br: ΔH -48.8 kJ/mol
  broken: C-H in CC(=O)NC(C)(C)C 431.9, Br-Br in BrBr 192.5
  formed: C-Br in CC(=O)NC(C)(C)CBr 308.5, H-Br in Br 364.7

CC(=O)NC(C)(C)CS + Cl → CC(=O)NC(C)(C)C(S)Cl + [H][H]: ΔH 72.3 kJ/mol
  broken: C-H in CC(=O)NC(C)(C)CS 402.7, Cl-H in Cl 431.1
  formed: C-Cl in CC(=O)NC(C)(C)C(S)Cl 326.1, H-H in [H][H] 435.4

CC(=O)NCC(C)(C)N + Br → CBr + CC(=O)NCC(C)N: ΔH 36.6 kJ/mol
  broken: C-C in CC(=O)NCC(C)(C)N 348.8, Br-H in Br 364.7
  formed: C-Br in CBr 293.5, C-H in CC(=O)NCC(C)N 383.4